Calculated positions (Å), a molecule relaxed and distorted. Atoms in the order of the SMILES, hydrogens last

C=C[C@@H]1CC[C@H](C(=C)C)C1

38.3 kcal/mol higher:
atom x y z
C1 0.883 -1.838 3.583
C2 0.910 -1.576 2.250
C3 0.037 -0.905 1.292
C4 -0.434 -1.770 0.151
C5 -0.676 -0.874 -1.080
C6 -0.514 0.493 -0.458
C7 -0.158 1.523 -1.505
C8 0.929 2.338 -1.451
C9 -1.134 1.790 -2.609
C10 0.518 0.400 0.690
H11 -0.058 -1.427 4.059
H12 1.604 -2.162 4.168
H13 1.987 -1.806 1.856
H14 -0.890 -0.683 1.951
H15 0.538 -2.437 -0.117
H16 -1.193 -2.466 0.383
H17 0.078 -1.031 -1.845
H18 -1.624 -1.060 -1.525
H19 -1.439 0.922 -0.056
H20 1.607 2.337 -0.672
H21 1.068 3.082 -2.258
H22 -1.281 0.910 -3.159
H23 -0.954 2.572 -3.332
H24 -2.188 2.023 -2.138
H25 1.481 0.241 0.321
H26 0.587 1.196 1.418

Relaxed:
atom x y z
C1 0.837 -1.755 3.559
C2 1.030 -1.521 2.262
C3 0.029 -0.902 1.345
C4 -0.335 -1.798 0.141
C5 -0.646 -0.840 -1.031
C6 -0.491 0.585 -0.454
C7 -0.165 1.622 -1.492
C8 0.931 2.383 -1.447
C9 -1.171 1.762 -2.598
C10 0.510 0.390 0.678
H11 -0.099 -1.501 4.039
H12 1.605 -2.203 4.173
H13 1.981 -1.790 1.810
H14 -0.878 -0.678 1.914
H15 0.514 -2.436 -0.107
H16 -1.168 -2.457 0.378
H17 0.074 -0.978 -1.839
H18 -1.637 -1.005 -1.451
H19 -1.451 0.867 -0.003
H20 1.655 2.298 -0.650
H21 1.124 3.120 -2.214
H22 -1.249 0.838 -3.175
H23 -0.903 2.569 -3.277
H24 -2.163 1.967 -2.191
H25 1.511 0.231 0.264
H26 0.558 1.230 1.370